Deprotonation enthalpies, computed (gas phase, 298.15 K, ±0.02 eV)

**C=CCC(=O)Cc1cccs1**

ion formed	atom	deprotonation enthalpy (eV)
C=CCC(=O)[CH-]c1cccs1	C	14.962
C=C[CH-]C(=O)Cc1cccs1	C	15.047

**CC(=O)CNc1cccc(S)c1**

ion formed	atom	deprotonation enthalpy (eV)
CC(=O)CNc1cccc([S-])c1	S	14.684
CC(=O)[CH-]Nc1cccc(S)c1	C	15.250
CC(=O)C[N-]c1cccc(S)c1	N	15.300
[CH2-]C(=O)CNc1cccc(S)c1	C	15.371

**CC(CCl)OC(=O)COC(F)(F)F**

ion formed	atom	deprotonation enthalpy (eV)
CC(CCl)OC(=O)[CH-]OC(F)(F)F	C	15.257

**CC(=O)c1nccc(N(C)C)n1**

ion formed	atom	deprotonation enthalpy (eV)
[CH2-]C(=O)c1nccc(N(C)C)n1	C	15.896

**OCCSCBr**

ion formed	atom	deprotonation enthalpy (eV)
[O-]CCSCBr	O	15.667

**CC(=O)ON=Cc1ccco1**

ion formed	atom	deprotonation enthalpy (eV)
[CH2-]C(=O)ON=Cc1ccco1	C	15.774

**Sc1ncc(Br)s1**

ion formed	atom	deprotonation enthalpy (eV)
[S-]c1ncc(Br)s1	S	14.049

**CC(N)P(C)C**

ion formed	atom	deprotonation enthalpy (eV)
CC([NH-])P(C)C	N	16.677